## Computed binding of pairs of molecules (gas phase, best geometry found, against the relaxed molecules far apart, machine-learned potential, ±0.4 kJ/mol)

pair: energy gained on contact (kJ/mol)
- C=C[C@@H](O)CF with 2-pyridone, O=c1cccc[nH]1: 56.7
- pyridinium, c1cc[nH+]cc1 with indole, c1ccc2[nH]ccc2c1: 87.6
- C#CCC(=N)Br with ethylene oxide, C1CO1: 26.4
- dimethyl sulfoxide, CS(C)=O with hydroxylamine, NO: 36.4
- C=C/C=C/CF with methane, C: 5.3
- C#CC(=O)CF with tetrahydrofuran, C1CCOC1: 28.6
- guanidinium, NC(N)=[NH2+] with ethane, CC: 22.3
- CC[C@@H](Cl)Br with ethylene, C=C: 11.3
- chlorobenzene, Clc1ccccc1 with isobutane, CC(C)C: 13.7
- O=CCC1CC1 with N-methylacetamide, CNC(C)=O: 27.2
- CC#CCC=S with water, O: 19.4
- CCC(C)(C)F with formaldehyde, C=O: 15.9